**Electron affinities of radicals (computed, isolated molecules, 298.15 K, ±2 kJ/mol)**

radical: anion, electron affinity (kJ/mol)
- N#Cc1cccc(OCC[NH])c1: N#Cc1cccc(OCC[NH-])c1, 144.9
- COC(=O)C(CF)C(=O)NCC[NH]: COC(=O)C(CF)C(=O)NCC[NH-], 157.2
- N[C](C(=O)NCCO)C(F)(F)F: N[C-](C(=O)NCCO)C(F)(F)F, 196.2
- COC(=O)[C](CF)C(=O)NCCN: COC(=O)[C-](CF)C(=O)NCCN, 293.6
- COC(=O)C(CF)C(=O)[N]CCN: COC(=O)C(CF)C(=O)[N-]CCN, 317.4
- [C]#Cc1ccnc(Cc2ccccc2)c1: [C-]#Cc1ccnc(Cc2ccccc2)c1, 347.3
- NC(C(=O)[N]CCO)C(F)(F)F: NC(C(=O)[N-]CCO)C(F)(F)F, 354.3